Vibrations of COC(=O)N[C@@]12CC[C@@H](N)[C@@H]1S[C@H](C)C2, C10H18N2O2S, calculated (isolated molecules, harmonic)

Vibrational wavenumbers, cm⁻¹: 45, 69, 82, 97, 128, 137, 157, 185, 224, 240, 254, 292, 316, 321, 338, 359, 383, 398, 417, 446, 463, 498, 560, 650, 672, 688, 739, 794, 801, 830, 850, 875, 911, 920, 931, 971, 976, 992, 1016, 1054, 1058, 1079, 1095, 1134, 1142, 1153, 1182, 1190, 1192, 1199, 1218, 1227, 1253, 1270, 1289, 1299, 1308, 1325, 1332, 1350, 1373, 1387, 1415, 1418, 1472, 1481, 1494, 1497, 1498, 1504, 1507, 1513, 1556, 1664, 1775, 3030, 3031, 3035, 3039, 3064, 3065, 3069, 3090, 3099, 3108, 3111, 3122, 3122, 3148, 3177, 3485, 3582, 3645
Zero-point energy: 178.6 kcal/mol
Entropy at 298.15 K (vibrations below 60 cm^-1 counted as 60): 514.5 J/(mol K)
Rotational constants (GHz): 0.751, 0.417, 0.329